**Enthalpies of homolysis, computed (gas phase, 298.15 K, from a machine-learned potential, ±2 kJ/mol)**

**O=C(c1ccccc1)c1ccccc1OC(F)(F)F**

bond	radicals formed	enthalpy of homolysis (kJ/mol)
C-C	O=[C]c1ccccc1OC(F)(F)F + phenyl radical, [c]1ccccc1	410
C-C	O=[C]c1ccccc1 + FC(F)(F)Oc1[c]cccc1	404
C-O	O=C(c1[c]cccc1)c1ccccc1 + [O]C(F)(F)F	451
C-O	[O]c1ccccc1C(=O)c1ccccc1 + F[C](F)F	342
C-F	O=C(c1ccccc1)c1ccccc1O[C](F)F + fluorine atom, [F]	532
C-H	O=C(c1[c]cccc1)c1ccccc1OC(F)(F)F + hydrogen atom, [H]	472
C-H	O=C(c1c[c]ccc1)c1ccccc1OC(F)(F)F + hydrogen atom, [H]	473
C-H	O=C(c1cc[c]cc1)c1ccccc1OC(F)(F)F + hydrogen atom, [H]	472
C-H	O=C(c1ccccc1)c1[c]cccc1OC(F)(F)F + hydrogen atom, [H]	477
C-H	O=C(c1ccccc1)c1c[c]ccc1OC(F)(F)F + hydrogen atom, [H]	475
C-H	O=C(c1ccccc1)c1cc[c]cc1OC(F)(F)F + hydrogen atom, [H]	474
C-H	O=C(c1ccccc1)c1ccc[c]c1OC(F)(F)F + hydrogen atom, [H]	478

**NC[N+](=O)[O-]**

bond	radicals formed	enthalpy of homolysis (kJ/mol)
C-N	amino radical, [NH2] + [CH2][N+](=O)[O-]	372
N-H	[NH]C[N+](=O)[O-] + hydrogen atom, [H]	425
C-H	N[CH][N+](=O)[O-] + hydrogen atom, [H]	349
C-N	[CH2]N + O=[N+][O-]	238

**O=C1CC(c2ccccc2)CCN1O**

bond	radicals formed	enthalpy of homolysis (kJ/mol)
C-C	O=C1C[CH]CCN1O + phenyl radical, [c]1ccccc1	426
N-O	O=C1CC(c2ccccc2)CC[N]1 + hydroxyl radical, [OH]	300
C-H	O=C1[CH]C(c2ccccc2)CCN1O + hydrogen atom, [H]	393
C-H	O=C1C[C](c2ccccc2)CCN1O + hydrogen atom, [H]	370
C-H	O=C1CC(c2[c]cccc2)CCN1O + hydrogen atom, [H]	468
C-H	O=C1CC(c2c[c]ccc2)CCN1O + hydrogen atom, [H]	471
C-H	O=C1CC(c2cc[c]cc2)CCN1O + hydrogen atom, [H]	473
C-H	O=C1CC(c2ccccc2)[CH]CN1O + hydrogen atom, [H]	418
C-H	O=C1CC(c2ccccc2)C[CH]N1O + hydrogen atom, [H]	382
O-H	[O]N1CCC(c2ccccc2)CC1=O + hydrogen atom, [H]	350

**FC=COCc1ccncc1**

bond	radicals formed	enthalpy of homolysis (kJ/mol)
C-F	fluorine atom, [F] + [CH]=COCc1ccncc1	501
C-O	[CH]=CF + [O]Cc1ccncc1	413
C-O	[O]C=CF + [CH2]c1ccncc1	199
C-C	[CH2]OC=CF + [c]1ccncc1	417
C-H	F[C]=COCc1ccncc1 + hydrogen atom, [H]	476
C-H	FC=[C]OCc1ccncc1 + hydrogen atom, [H]	460
C-H	FC=CO[CH]c1ccncc1 + hydrogen atom, [H]	357
C-H	FC=COCc1[c]cncc1 + hydrogen atom, [H]	473
C-H	FC=COCc1c[c]ncc1 + hydrogen atom, [H]	450

**O=C(Cc1ccco1)N=CC1CO1**

bond	radicals formed	enthalpy of homolysis (kJ/mol)
C-C	O=[C]N=CC1CO1 + [CH2]c1ccco1	237
C-C	[CH2]C(=O)N=CC1CO1 + [c]1ccco1	445
C-N	O=[C]Cc1ccco1 + [N]=CC1CO1	331
C-C	[CH]=NC(=O)Cc1ccco1 + [CH]1CO1	424
C-H	O=C([CH]c1ccco1)N=CC1CO1 + hydrogen atom, [H]	330
C-H	O=C(Cc1[c]cco1)N=CC1CO1 + hydrogen atom, [H]	503
C-H	O=C(Cc1c[c]co1)N=CC1CO1 + hydrogen atom, [H]	502
C-H	O=C(Cc1cc[c]o1)N=CC1CO1 + hydrogen atom, [H]	503
C-H	O=C(Cc1ccco1)N=[C]C1CO1 + hydrogen atom, [H]	419
C-H	O=C(Cc1ccco1)N=C[C]1CO1 + hydrogen atom, [H]	393
C-H	O=C(Cc1ccco1)N=CC1[CH]O1 + hydrogen atom, [H]	437

**CC(=O)CSc1cc(CN)ccn1**

bond	radicals formed	enthalpy of homolysis (kJ/mol)
C-C	methyl radical, [CH3] + NCc1ccnc(SC[C]=O)c1	354
C-C	acetyl radical, C[C]=O + [CH2]Sc1cc(CN)ccn1	321
C-S	[CH2]C(C)=O + NCc1ccnc([S])c1	284
C-S	CC(=O)C[S] + NCc1c[c]ncc1	362
C-C	CC(=O)CSc1c[c]ccn1 + [CH2]N	401
C-N	[CH2]c1ccnc(SCC(C)=O)c1 + amino radical, [NH2]	312
C-H	[CH2]C(=O)CSc1cc(CN)ccn1 + hydrogen atom, [H]	403
C-H	CC(=O)[CH]Sc1cc(CN)ccn1 + hydrogen atom, [H]	360
C-H	CC(=O)CSc1[c]c(CN)ccn1 + hydrogen atom, [H]	476
C-H	CC(=O)CSc1cc([CH]N)ccn1 + hydrogen atom, [H]	331
N-H	CC(=O)CSc1cc(C[NH])ccn1 + hydrogen atom, [H]	419
C-H	CC(=O)CSc1cc(CN)[c]cn1 + hydrogen atom, [H]	477
C-H	CC(=O)CSc1cc(CN)c[c]n1 + hydrogen atom, [H]	454

**COC(=O)C1CC(C(C)C)CCC1=O**

bond	radicals formed	enthalpy of homolysis (kJ/mol)
C-O	methyl radical, [CH3] + CC(C)C1CCC(=O)C(C([O])=O)C1	371
C-O	methoxy radical, C[O] + CC(C)C1CCC(=O)C([C]=O)C1	419
C-C	CO[C]=O + CC(C)C1C[CH]C(=O)CC1	349
C-C	COC(=O)C1C[CH]CCC1=O + isopropyl radical, C[CH]C	359
C-C	C[CH]C1CCC(=O)C(C(=O)OC)C1 + methyl radical, [CH3]	365
C-H	[CH2]OC(=O)C1CC(C(C)C)CCC1=O + hydrogen atom, [H]	417
C-H	COC(=O)[C]1CC(C(C)C)CCC1=O + hydrogen atom, [H]	383
C-H	COC(=O)C1[CH]C(C(C)C)CCC1=O + hydrogen atom, [H]	411
C-H	COC(=O)C1C[C](C(C)C)CCC1=O + hydrogen atom, [H]	406
C-H	COC(=O)C1CC([C](C)C)CCC1=O + hydrogen atom, [H]	404
C-H	[CH2]C(C)C1CCC(=O)C(C(=O)OC)C1 + hydrogen atom, [H]	423
C-H	COC(=O)C1CC(C(C)C)[CH]CC1=O + hydrogen atom, [H]	412
C-H	COC(=O)C1CC(C(C)C)C[CH]C1=O + hydrogen atom, [H]	383